**Calculated effects of one substituent (isolated molecules, 298.15 K, ±0.6 kcal/mol)**

**Bond dissociation enthalpy**

substituent	molecule	product	bond dissociation enthalpy (kcal/mol)
acetyl	CC(=O)c1cccc2ccc(C(C)(C)C)cc12	CC(=O)c1cccc2ccc(C(C)(C)C)[c]c12 + [H]	109.8
amino	CC(C)(C)c1ccc2cccc(N)c2c1	CC(C)(C)c1[c]c2c(N)cccc2cc1 + [H]	109.9
tert-butyl	CC(C)(C)c1ccc2cccc(C(C)(C)C)c2c1	CC(C)(C)c1[c]c2c(C(C)(C)C)cccc2cc1 + [H]	106.4
chloro	CC(C)(C)c1ccc2cccc(Cl)c2c1	CC(C)(C)c1[c]c2c(Cl)cccc2cc1 + [H]	112.2
methoxycarbonyl	COC(=O)c1cccc2ccc(C(C)(C)C)cc12	COC(=O)c1cccc2ccc(C(C)(C)C)[c]c12 + [H]	110.7
ethynyl	C#Cc1cccc2ccc(C(C)(C)C)cc12	C#Cc1cccc2ccc(C(C)(C)C)[c]c12 + [H]	112.4
methoxy	COc1cccc2ccc(C(C)(C)C)cc12	COc1cccc2ccc(C(C)(C)C)[c]c12 + [H]	112.4
vinyl	C=Cc1cccc2ccc(C(C)(C)C)cc12	C=Cc1cccc2ccc(C(C)(C)C)[c]c12 + [H]	110.3

**Deprotonation enthalpy**

substituent	molecule	product	deprotonation enthalpy (kcal/mol)
benzyl	NC(CC=O)CCc1ccccc1	NC([CH-]C=O)CCc1ccccc1	355.0
cyclopropyl	NC(CC=O)CC1CC1	NC([CH-]C=O)CC1CC1	360.3
methylthio	CSCC(N)CC=O	CSCC(N)[CH-]C=O	356.9
methoxy	COCC(N)CC=O	COCC(N)[CH-]C=O	359.9
phenyl	NC(CC=O)Cc1ccccc1	NC([CH-]C=O)Cc1ccccc1	356.8
carboxy	NC(CC=O)CC(=O)O	NC([CH-]C=O)CC(=O)O	345.4
methylsulfonyl	CS(=O)(=O)CC(N)CC=O	CS(=O)(=O)CC(N)[CH-]C=O	346.9
chloro	NC(CCl)CC=O	NC([CH-]C=O)CCl	352.3

**Exchange of bromine for chlorine with Cl**

substituent	molecule	product	reaction enthalpy (kcal/mol)
methyl	C=CC(Br)CC	C=CC(Cl)CC + Br	2.3
benzyl	C=CC(Br)CCc1ccccc1	C=CC(Cl)CCc1ccccc1 + Br	2.4
carboxymethyl	C=CC(Br)CCC(=O)O	C=CC(Cl)CCC(=O)O + Br	2.3
vinyl	C=CCC(Br)C=C	C=CCC(Cl)C=C + Br	2.3
cyano	C=CC(Br)CC#N	C=CC(Cl)CC#N + Br	2.1
acetamido	C=CC(Br)CNC(C)=O	C=CC(Cl)CNC(C)=O + Br	2.3
H	C=CC(C)Br	C=CC(C)Cl + Br	2.2